# Calculated bond strengths (gas phase, 298.15 K, machine-learned potential, ±0.4 kcal/mol)

## CC(=O)c1cc(CN)on1

bond: radicals formed | bond dissociation enthalpy (kcal/mol)
- C-N: [CH2]c1cc(C(C)=O)no1 + [NH2] | 73.1
- C-H: CC(=O)c1cc([CH]N)on1 + [H] | 80.5
- C-C: [CH3] + NCc1cc([C]=O)no1 | 88.9
- C-H: [CH2]C(=O)c1cc(CN)on1 + [H] | 95.8
- N-H: CC(=O)c1cc(C[NH])on1 + [H] | 101.0
- C-C: C[C]=O + NCc1c[c]no1 | 101.7
- C-C: CC(=O)c1c[c]on1 + [CH2]N | 104.6
- C-H: CC(=O)c1[c]c(CN)on1 + [H] | 122.7

## C=CCC(C)(C)C#N

- C-C: [CH2]C=C + C[C](C)C#N | 65.2
- C-C: C=CC[C](C)C#N + [CH3] | 80.8
- C-H: C=C[CH]C(C)(C)C#N + [H] | 88.5
- C-C: [CH]=C + [CH2]C(C)(C)C#N | 102.4
- C-H: [CH2]C(C)(C#N)CC=C + [H] | 103.6
- C-H: C=[C]CC(C)(C)C#N + [H] | 108.7
- C-H: [CH]=CCC(C)(C)C#N + [H] | 111.1
- C-C: C=CC[C](C)C + [C]#N | 118.7

## O=[N+]([O-])CC=NC[N+](=O)[O-]

- C-N: [CH2]N=CC[N+](=O)[O-] + O=[N+][O-] | 45.9
- C-N: O=[N+][O-] + [CH2]C=NC[N+](=O)[O-] | 47.0
- C-N: [N]=CC[N+](=O)[O-] + [CH2][N+](=O)[O-] | 74.6
- C-H: O=[N+]([O-])[CH]N=CC[N+](=O)[O-] + [H] | 87.2
- C-C: [CH2][N+](=O)[O-] + [CH]=NC[N+](=O)[O-] | 89.1
- C-H: O=[N+]([O-])[CH]C=NC[N+](=O)[O-] + [H] | 90.2
- C-H: O=[N+]([O-])C[C]=NC[N+](=O)[O-] + [H] | 100.6

## CNc1nnc[nH]1

- C-N: [CH3] + [NH]c1nnc[nH]1 | 69.5
- N-H: CNC1=NN=C[N]1 + [H] | 82.6
- N-H: C[N]c1nnc[nH]1 + [H] | 85.7
- C-H: [CH2]Nc1nnc[nH]1 + [H] | 93.1
- C-N: C[NH] + [c]1nnc[nH]1 | 108.4
- C-H: CNc1nn[c][nH]1 + [H] | 117.7

## C#CCC(O)OC

- C-C: C#C[CH2] + CO[CH]O | 78.5
- C-O: C#CCC([O])O + [CH3] | 85.3
- C-O: C#CC[CH]O + C[O] | 90.8
- C-H: C#C[CH]C(O)OC + [H] | 91.6
- C-H: C#CCC(O)O[CH2] + [H] | 97.1
- C-H: C#CC[C](O)OC + [H] | 98.1
- C-O: C#CC[CH]OC + [OH] | 100.3
- O-H: C#CCC([O])OC + [H] | 107.6
- C-C: [C]#C + [CH2]C(O)OC | 126.5
- C-H: [C]#CCC(O)OC + [H] | 133.1

## CC(O)CC#N

- C-C: C[CH]O + [CH2]C#N | 80.9
- C-C: [CH3] + N#CC[CH]O | 89.0
- C-H: CC(O)[CH]C#N + [H] | 95.2
- C-H: C[C](O)CC#N + [H] | 95.3
- C-O: C[CH]CC#N + [OH] | 97.1
- C-H: [CH2]C(O)CC#N + [H] | 103.2
- O-H: CC([O])CC#N + [H] | 107.5
- C-C: [CH2]C(C)O + [C]#N | 122.3